Conformers (computed, isolated molecules, atoms numbered as in the SMILES, hydrogens last, from a machine-learned potential, ±0.4 kJ/mol):

CO[C@]1(C)CC[C@@H]([C@H](C)Oc2nc(C(C)=O)no2)N1

{"conformer": "1", "shape": "C1-O2-C3-C4 -62°; C6-C7-C8-C9 -66°; C7-C8-O10-C11 -92°; C8-O10-C11-N12 -2°; N12-C13-C14-C15 -174°", "delta_e_kj_per_mol": 0.00}
{"conformer": "2", "shape": "C1-O2-C3-C4 -61°; C6-C7-C8-C9 -179°; C7-C8-O10-C11 -156°; C8-O10-C11-N12 2°; N12-C13-C14-C15 -178°", "delta_e_kj_per_mol": 2.13}
{"conformer": "3", "shape": "C1-O2-C3-C4 -61°; C6-C7-C8-C9 -178°; C7-C8-O10-C11 -156°; C8-O10-C11-N12 2°; N12-C13-C14-C15 -178°", "delta_e_kj_per_mol": 2.23}
{"conformer": "4", "shape": "C1-O2-C3-C4 -166°; C6-C7-C8-C9 -59°; C7-C8-O10-C11 -93°; C8-O10-C11-N12 0°; N12-C13-C14-C15 -177°; hydrogen bond N19-H···N12 2.27 Å", "delta_e_kj_per_mol": 4.88}
{"conformer": "5", "shape": "C1-O2-C3-C4 52°; C6-C7-C8-C9 -65°; C7-C8-O10-C11 -155°; C8-O10-C11-N12 0°; N12-C13-C14-C15 1°", "delta_e_kj_per_mol": 5.97}

CO[C@]1(C)CC[C@@H]([C@@H](C)Oc2nc(C(C)=O)no2)N1

{"conformer": "1", "shape": "C1-O2-C3-C4 -65°; C6-C7-C8-C9 91°; C7-C8-O10-C11 -57°; C8-O10-C11-N12 3°; N12-C13-C14-C15 -177°; hydrogen bond N19-H···N12 2.17 Å", "delta_e_kj_per_mol": 0.00}
{"conformer": "2", "shape": "C1-O2-C3-C4 -63°; C6-C7-C8-C9 175°; C7-C8-O10-C11 158°; C8-O10-C11-N12 -1°; N12-C13-C14-C15 -179°", "delta_e_kj_per_mol": 0.49}
{"conformer": "3", "shape": "C1-O2-C3-C4 54°; C6-C7-C8-C9 176°; C7-C8-O10-C11 159°; C8-O10-C11-N12 -3°; N12-C13-C14-C15 -179°", "delta_e_kj_per_mol": 0.59}
{"conformer": "4", "shape": "C1-O2-C3-C4 54°; C6-C7-C8-C9 -71°; C7-C8-O10-C11 152°; C8-O10-C11-N12 2°; N12-C13-C14-C15 179°", "delta_e_kj_per_mol": 1.58}
{"conformer": "5", "shape": "C1-O2-C3-C4 -171°; C6-C7-C8-C9 63°; C7-C8-O10-C11 156°; C8-O10-C11-N12 -2°; N12-C13-C14-C15 -180°", "delta_e_kj_per_mol": 8.32}

CO[C@]1(C)CC[C@H](C(F)(F)F)C1

{"conformer": "1", "shape": "C1-O2-C3-C4 -57°; C6-C7-C8-F9 57°", "delta_e_kj_per_mol": 0.00}
{"conformer": "2", "shape": "C1-O2-C3-C4 62°; C6-C7-C8-F9 64°", "delta_e_kj_per_mol": 2.67}
{"conformer": "3", "shape": "C1-O2-C3-C4 -63°; C6-C7-C8-F9 -177°", "delta_e_kj_per_mol": 2.85}
{"conformer": "4", "shape": "C1-O2-C3-C4 51°; C6-C7-C8-F9 -59°", "delta_e_kj_per_mol": 3.14}

CO[C@]1(C)CC[C@@H](C(F)(F)F)C1

{"conformer": "1", "shape": "C1-O2-C3-C4 59°; C6-C7-C8-F9 176°", "delta_e_kj_per_mol": 0.00}
{"conformer": "2", "shape": "C1-O2-C3-C4 -56°; C6-C7-C8-F9 -63°", "delta_e_kj_per_mol": 0.65}
{"conformer": "3", "shape": "C1-O2-C3-C4 -59°; C6-C7-C8-F9 -58°", "delta_e_kj_per_mol": 6.24}
{"conformer": "4", "shape": "C1-O2-C3-C4 -172°; C6-C7-C8-F9 179°", "delta_e_kj_per_mol": 9.69}